## Calculated reaction energies (isolated molecules, 298.15 K, from a machine-learned potential, ±2 kJ/mol)

reaction	type	ΔH (kJ/mol)	ΔG (kJ/mol)
OCC(Br)CO + methane (C) = CC(Br)CO + methanol (CO)	exchange of groups with methane	23	14
OCC(Br)CO = O=CC(Br)CO + hydrogen ([H][H])	loss of hydrogen from the alcohol	81	45
OCC(Br)CO + chlorine (ClCl) = OCC(Br)C(O)Cl + hydrogen chloride (Cl)	chlorination of a saturated carbon	-134	-130
OCC(Br)CO = C=C(Br)CO + water (O)	loss of water	48	0
Cc1cc(CO)n[nH]1 + nitric acid (O[N+](=O)[O-]) = Cc1[nH]nc(CO)c1[N+](=O)[O-] + water (O)	nitration of the aromatic ring with nitric acid	-129	-118
Cc1cc(CO)n[nH]1 + chlorine (ClCl) = Cc1[nH]nc(CO)c1Cl + hydrogen chloride (Cl)	chlorination of the aromatic ring	-113	-111
Cc1cc(CO)n[nH]1 + chlorine (ClCl) = OCc1cc(CCl)[nH]n1 + hydrogen chloride (Cl)	chlorination of a saturated carbon	-107	-103
CCCC#CCS + chlorine (ClCl) = SCC#CCCCCl + hydrogen chloride (Cl)	chlorination of a saturated carbon	-123	-119
CCCC#CCS + hydrogen ([H][H]) = CCCC=CCS	hydrogenation of the C#C bond to C=C	-170	-131
CCCC#CCS + chlorine (ClCl) = CCC(Cl)C#CCS + hydrogen chloride (Cl)	chlorination of a saturated carbon	-116	-113
CCCC#CCS + methane (C) = ethane (CC) + CCC#CCS	exchange of groups with methane	13	9
NNc1cccnc1 + chlorine (ClCl) = NNc1cccnc1Cl + hydrogen chloride (Cl)	chlorination of the aromatic ring	-135	-133
NNc1cccnc1 + nitric acid (O[N+](=O)[O-]) = NNc1ccc([N+](=O)[O-])nc1 + water (O)	nitration of the aromatic ring with nitric acid	-126	-121
NNc1cccnc1 + chlorine (ClCl) = NNc1cncc(Cl)c1 + hydrogen chloride (Cl)	chlorination of the aromatic ring	-121	-119
NNc1cccnc1 + nitric acid (O[N+](=O)[O-]) = NNc1cccnc1[N+](=O)[O-] + water (O)	nitration of the aromatic ring with nitric acid	-130	-124
formyloxirane (O=CC1CO1) + methanol (CO) = COC(O)C1CO1	addition of methanol to the carbonyl group	-58	-3
formyloxirane (O=CC1CO1) + water (O) = O=CC(O)CO	opening of the epoxide with water	-104	-58
formyloxirane (O=CC1CO1) + hydrogen peroxide (OO) = carboxyoxirane (O=C(O)C1CO1) + water (O)	oxidation of the C(=O)-H group with hydrogen peroxide	-362	-354
formyloxirane (O=CC1CO1) + chlorine (ClCl) = O=CC1OC1Cl + hydrogen chloride (Cl)	chlorination of a saturated carbon	-120	-119
NCCc1nnsn1 + chlorine (ClCl) = NCC(Cl)c1nnsn1 + hydrogen chloride (Cl)	chlorination of a saturated carbon	-114	-110
NCCc1nnsn1 + chlorine (ClCl) = NC(Cl)Cc1nnsn1 + hydrogen chloride (Cl)	chlorination of a saturated carbon	-148	-143
NCCc1nnsn1 + methane (C) = CCc1nnsn1 + methylamine (CN)	exchange of groups with methane	20	11
CC(N)(O)CC(=O)O + chlorine (ClCl) = CC(N)(O)C(Cl)C(=O)O + hydrogen chloride (Cl)	chlorination of a saturated carbon	-101	-96
CC(N)(O)CC(=O)O = CC(C)(N)O + carbon dioxide (O=C=O)	loss of carbon dioxide	-18	-65
CC(N)(O)CC(=O)O + methane (C) = CC(N)O + propionic acid (CCC(=O)O)	exchange of groups with methane	39	25
CC(N)(O)CC(=O)O + chlorine (ClCl) = NC(O)(CCl)CC(=O)O + hydrogen chloride (Cl)	chlorination of a saturated carbon	-110	-108
O=C=C(Cl)CBr + ammonia (N) = NCC(Cl)=C=O + hydrogen bromide (Br)	exchange of bromine for amino	11	14
O=C=C(Cl)CBr + methane (C) = bromoethane (CCBr) + O=C=CCl	exchange of groups with methane	14	6
O=C=C(Cl)CBr + methane (C) = bromomethane (CBr) + CC(Cl)=C=O	exchange of groups with methane	9	4
O=C=C(Cl)CBr + chlorine (ClCl) = O=C=C(Cl)C(Cl)Br + hydrogen chloride (Cl)	chlorination of a saturated carbon	-102	-98
CC1(NO)CNCC1F + chlorine (ClCl) = CC1(NO)CNC(Cl)C1F + hydrogen chloride (Cl)	chlorination of a saturated carbon	-138	-133
CC1(NO)CNCC1F + chlorine (ClCl) = ONC1(CCl)CNCC1F + hydrogen chloride (Cl)	chlorination of a saturated carbon	-119	-115
CC(=O)N=CP(C)C + chlorine (ClCl) = CP(C)C=NC(=O)CCl + hydrogen chloride (Cl)	chlorination of a saturated carbon	-102	-98
CC(=O)N=CP(C)C + methane (C) = ethane (CC) + CP(C)C=NC=O	exchange of groups with methane	44	41
CC(=O)N=CP(C)C + chlorine (ClCl) = CC(=O)N=CP(C)CCl + hydrogen chloride (Cl)	chlorination of a saturated carbon	-108	-104
CC(=O)N=CP(C)C + hydrogen ([H][H]) = CC(=O)NCP(C)C	hydrogenation of the C=N bond	-141	-104
CC(=O)CC=CCF + hydrogen ([H][H]) = CC(=O)CCCCF	hydrogenation of the C=C bond	-128	-90
CC(=O)CC=CCF + water (O) = CC(=O)CC(O)CCF	addition of water to the C=C bond	-61	-10
CC(=O)CC=CCF + 1,3-butadiene (C=CC=C) = CC(=O)CC1CC=CCC1CF	Diels-Alder reaction with 1,3-butadiene	-175	-106
CC(=O)CC=CCF + water (O) = CC(O)(O)CC=CCF	hydration of the carbonyl group	-30	22